Calculated bonds broken and formed (gas phase, 298.15 K, bond dissociation enthalpies in kJ/mol, ±2 kJ/mol)

CCOC(=O)C(O)C(C)C + C → CCOC(=O)C(O)C(C)(C)C + [H][H]; broken C-H in CCOC(=O)C(O)C(C)C 408.4, C-H in C 438.0; formed C-C in CCOC(=O)C(O)C(C)(C)C 362.5, H-H in [H][H] 435.4; ΔH 846.4 - 797.9 = 48.5 kJ/mol